Bonds broken and formed, calculated (gas phase, 298.15 K, bond dissociation enthalpies in kJ/mol, ±2 kJ/mol)

CN(C)CC(CCN)C(N)=O + CCl (chloromethane) -> CC(CCN)CN(C)C + NC(=O)Cl: ΔH 2 kJ/mol
  broken: C-C in CN(C)CC(CCN)C(N)=O 372, C-Cl in CCl (chloromethane) 350
  formed: C-C in CC(CCN)CN(C)C 367, C-Cl in NC(=O)Cl 353

Nc1ccc(C2CCC(O)CC2)cc1 + C (methane) -> COC1CCC(c2ccc(N)cc2)CC1 + [H][H] (hydrogen): ΔH 96 kJ/mol
  broken: O-H in Nc1ccc(C2CCC(O)CC2)cc1 442, C-H in C (methane) 438
  formed: O-C in COC1CCC(c2ccc(N)cc2)CC1 349, H-H in [H][H] (hydrogen) 435

CN(C)CC(=O)O + O (water) -> OO (hydrogen peroxide) + CN(C)CC=O: ΔH 372 kJ/mol
  broken: O-C in CN(C)CC(=O)O 453, O-H in O (water) 496
  formed: O-O in OO (hydrogen peroxide) 210, C-H in CN(C)CC=O 367